Vibrations (calculated, gas phase, harmonic)

O=C(O)CSCc1ccc(F)cc1, C9H9FO2S

Harmonic vibrations (cm^-1): 32, 50, 59, 79, 115, 155, 208, 265, 322, 370, 421, 423, 428, 481, 540, 557, 612, 643, 684, 705, 749, 770, 813, 832, 855, 857, 863, 894, 946, 964, 983, 1036, 1110, 1130, 1178, 1182, 1232, 1239, 1255, 1265, 1282, 1322, 1342, 1391, 1448, 1464, 1473, 1552, 1644, 1658, 1799, 3066, 3084, 3125, 3157, 3181, 3192, 3215, 3217, 3771
Zero-point energy: 103.9 kcal/mol
Entropy at 298.15 K (vibrations below 60 cm^-1 counted as 60): 465.2 J/(mol K)
Rotational constants (GHz): 1.455, 0.364, 0.321

O=CCSCC1CC1, C6H10OS

Harmonic vibrations (cm^-1): 72, 86, 95, 140, 212, 246, 311, 344, 410, 491, 694, 735, 790, 809, 842, 862, 884, 939, 978, 1025, 1053, 1056, 1093, 1128, 1147, 1193, 1208, 1224, 1229, 1268, 1284, 1412, 1414, 1454, 1465, 1479, 1520, 1765, 2954, 3043, 3074, 3096, 3142, 3147, 3152, 3168, 3231, 3243
Zero-point energy: 93.8 kcal/mol
Entropy at 298.15 K (vibrations below 60 cm^-1 counted as 60): 394.1 J/(mol K)
Rotational constants (GHz): 2.302, 1.309, 0.967

O=CCSCCCl, C4H7ClOS

Harmonic vibrations (cm^-1): 15, 67, 84, 136, 219, 243, 305, 344, 490, 693, 742, 752, 782, 879, 958, 1024, 1051, 1072, 1157, 1193, 1231, 1254, 1311, 1337, 1412, 1459, 1472, 1494, 1769, 2956, 3072, 3074, 3100, 3128, 3146, 3167
Zero-point energy: 66.6 kcal/mol
Entropy at 298.15 K (vibrations below 60 cm^-1 counted as 60): 394.9 J/(mol K)
Rotational constants (GHz): 2.702, 0.930, 0.749